**Conformers of CC(=O)/C=C/[C@@H]1C[C@@H]1CC#N, computed (isolated molecules, atoms numbered as in the SMILES, hydrogens last, ±0.1 kcal/mol)**

conformer: shape | ΔE (kcal/mol)
1: C1-C2-C4-C5 0°; C4-C5-C6-C7 -13°; C7-C8-C9-C10 -144° | 0.00
2: C1-C2-C4-C5 -1°; C4-C5-C6-C7 -155°; C7-C8-C9-C10 -17° | 0.00
3: C1-C2-C4-C5 180°; C4-C5-C6-C7 -150°; C7-C8-C9-C10 88° | 0.38
4: C1-C2-C4-C5 175°; C4-C5-C6-C7 -153°; C7-C8-C9-C10 -150° | 0.39
5: C1-C2-C4-C5 0°; C4-C5-C6-C7 -151°; C7-C8-C9-C10 87° | 0.63